Geometry (calculated, gas phase, Å, at the energy minimum):

30
C10H17NO2
H -0.3744 2.3835 -1.6147
H -0.1845 -1.4363 -1.2480
H 3.0097 -0.3412 2.5856
C -1.5582 -3.1238 -1.2890
C 0.7384 1.5974 0.7760
C 2.2142 1.8456 -1.1249
H 0.6061 3.8611 -1.6483
H 1.7737 -0.8974 1.3215
C 0.1787 3.1007 -0.9973
O 0.0807 0.4734 0.1869
H -0.5806 -0.2606 2.0038
H 2.2857 1.9701 2.2833
H -0.5183 3.5867 -0.3154
H 1.7589 1.0780 -1.7611
H -2.4865 -4.0598 0.4118
H 2.6469 2.6137 -1.7635
C -2.7295 -3.7989 -0.6179
C -0.9466 -0.0462 0.9916
C 2.2220 -0.0934 1.8893
C 1.8255 1.1656 1.7227
H -3.5923 -3.1335 -0.5968
H -1.7582 0.6875 1.0948
C -1.4885 -1.2997 0.3964
N 1.2471 2.4742 -0.2351
H -2.9775 -4.6978 -1.1725
H -0.0092 2.1704 1.3400
H -2.3207 -1.7408 0.9329
H 3.0110 1.3882 -0.5444
O -1.0600 -3.5901 -2.2965
C -1.0135 -1.8764 -0.7114

Structure: C=C[C@H](OC/C=C/C(C)=O)N(C)C

23
C7H12O4
H -1.0242 1.4990 1.0232
C -1.4872 -1.2976 -3.2814
C 0.7780 -0.5397 0.3473
O 2.9651 1.1971 1.2478
C -1.3046 -0.7081 -1.0310
H -2.5713 -1.2256 -3.2740
C -0.7214 0.7023 1.7108
C 1.6168 1.6215 1.3946
H 1.0163 0.0261 -0.5544
H -1.0704 -0.3516 -3.6170
H 1.5106 -1.3351 0.4390
O -1.3745 -0.5123 1.3691
H 1.0996 -0.1555 2.4480
C -0.6695 -1.0882 0.2918
H -1.1604 -2.1097 -3.9201
O -1.9436 0.2893 -1.2380
H -1.0232 0.9628 2.7222
O -1.0036 -1.6175 -1.9718
H -0.7097 -2.1698 0.4009
H 1.2843 2.1720 0.5079
H 1.5109 2.2777 2.2640
H 3.5201 1.9722 1.1544
C 0.7619 0.3909 1.5666

Structure: COC(=O)[C@H]1C[C@@H](CO)CO1

18
C5H7NO5
H -2.2795 -1.7815 0.7563
N -0.6493 -2.0093 -0.5143
O -1.3632 0.1908 1.9808
C 2.1662 0.4959 0.1058
H -0.9057 1.9986 0.1157
C -1.7314 -1.1574 0.0563
C 1.0216 1.2524 0.5931
H 3.0261 0.3782 0.7499
O 0.4058 -2.0332 0.1050
C -0.3603 1.0528 0.0092
O -0.8994 -2.6454 -1.5182
H -2.3588 -0.8490 -0.7737
H 1.0386 1.6631 1.5944
H 0.3972 1.1684 -1.7452
O -0.3102 0.6546 -1.3369
H 2.0197 -0.2588 -0.6526
O 1.9298 1.8511 -0.3313
C -1.1473 0.0289 0.8057

Structure: O=C(C[N+](=O)[O-])[C@H](O)[C@H]1CO1

18
C5H7NO5
H 1.7247 0.1067 -0.7852
O -0.4678 0.0684 3.6900
O -1.8467 -0.1021 0.8288
O 0.7734 1.8478 -1.2661
O 1.2426 -0.7315 -0.8093
N -0.5066 -0.9358 2.9989
H 0.5959 -1.8977 1.4962
H 1.0893 0.7022 -3.0347
O -1.1194 -1.9592 3.2522
C -0.3539 0.9763 -1.4013
C -0.7062 -0.4222 0.6201
H -0.0135 2.1663 -3.2172
H -0.6716 -1.1399 -1.3618
C -0.1187 -0.3900 -0.7904
H 1.0660 -0.2102 1.8247
H -1.3130 1.4252 -1.1799
C 0.3927 1.3939 -2.5800
C 0.2326 -0.8982 1.7150

Structure: O=C(C[N+](=O)[O-])[C@H](O)[C@@H]1CO1

13
C5H6O2
H 0.6087 0.8503 0.9725
H -1.4196 2.6577 -1.0302
O 0.3042 -2.1463 0.1818
H -2.6830 0.0893 0.2982
H -0.4287 -0.1648 -1.7457
C -1.8703 0.5682 -0.2136
H 1.6151 0.5733 -0.4291
O 1.9976 -1.2719 1.3568
C -0.5058 0.3777 -0.8079
C 0.9438 -1.1842 0.5145
C 0.7072 0.2356 0.0765
C -1.3494 1.6210 -0.7600
H 2.0802 -2.2059 1.5863

Structure: O=C(O)CC1C=C1

14
C5H6N2O
C -0.3996 -0.4890 -2.1470
H 0.0675 -0.7039 -3.1023
H 2.1129 0.3306 1.4093
N 0.2299 0.5423 2.3794
H -1.0302 -1.3260 -1.8464
O 1.8513 -0.3047 -1.3827
N -1.0818 0.4650 2.0718
C 0.2166 0.0591 0.2541
H 0.4925 0.7546 3.3239
C 0.6669 -0.2482 -1.1109
H -2.0341 0.0516 0.2721
C 1.0406 0.3090 1.3359
H -1.0406 0.3883 -2.2365
C -1.0920 0.1715 0.7794

Structure: CC(=O)c1cn[nH]c1